# Bonds broken and formed, computed (gas phase, 298.15 K, bond dissociation enthalpies in kJ/mol, ±2 kJ/mol)

C#CC(N)C(=O)OC[N+](=O)[O-] + [H][H] → C#CCN + O=COC[N+](=O)[O-]: ΔH -16.1 kJ/mol
  broken: C-C in C#CC(N)C(=O)OC[N+](=O)[O-] 316.2, H-H in [H][H] 435.4
  formed: C-H in C#CCN 342.3, C-H in O=COC[N+](=O)[O-] 425.4